# Reaction enthalpies from bond strengths, calculated (isolated molecules, 298.15 K, bond dissociation enthalpies in kJ/mol, ±1.8 kJ/mol)

CC(C)(C)Br + F -> CC(C)(C)F + Br; broken C-Br in CC(C)(C)Br 297.3, F-H in F 570.3; formed C-F in CC(C)(C)F 488.6, Br-H in Br 364.7; ΔH 867.6 - 853.3 = 14.3 kJ/mol